Distorted molecules, computed positions (Å), displacements from the relaxed shape (Å), forces (eV/Å, ±0.009) and work on the way back, half of force times distance (eV). Atoms in the order of the SMILES, hydrogens last

## O=C(O)C/C=C\C=C/Br

O1: at (-0.61, -2.89, 1.27); moved by (-0.03, 0.01, -0.03); force (0.06, -0.35, 1.81); work (0.03)
C2: at (-0.56, -2.49, 0.17); moved by (0.02, 0.01, 0.00); force (-0.04, 0.58, -1.96); work (0.00)
O3: at (-1.02, -3.23, -0.88); moved by (0.04, -0.02, -0.01); force (-0.27, -0.48, 0.00); work (0.00)
C4: at (-0.01, -1.16, -0.34); moved by (0.02, 0.02, -0.04); force (-0.58, -0.84, 2.48); work (0.06)
C5: at (0.36, -0.29, 0.84); moved by (0.00, -0.01, 0.01); force (-0.20, 3.09, -2.75); work (0.03)
C6: at (0.48, 1.09, 0.76); moved by (0.01, 0.03, 0.00); force (-1.05, -3.94, -1.61); work (0.06)
C7: at (0.19, 1.82, -0.45); moved by (-0.02, -0.03, -0.02); force (0.57, 1.99, 0.62); work (0.04)
C8: at (0.32, 3.16, -0.58); moved by (0.01, -0.01, -0.04); force (0.30, -0.33, 1.63); work (0.03)
Br9: at (0.88, 4.31, 0.90); moved by (0.05, 0.00, 0.03); force (-0.32, -0.69, -0.97); work (0.02)
H10: at (-1.37, -4.06, -0.51); moved by (0.00, -0.01, -0.02); force (0.31, 0.63, -0.19); work (0.00)
H11: at (-0.74, -0.74, -0.97); moved by (0.02, -0.01, 0.00); force (-0.75, 0.57, -0.72); work (0.01)
H12: at (0.82, -1.42, -0.92); moved by (-0.02, -0.01, 0.01); force (1.27, -0.19, -0.91); work (0.02)
H13: at (0.56, -0.76, 1.73); moved by (-0.02, 0.01, -0.03); force (0.43, -1.04, 1.96); work (0.04)
H14: at (0.74, 1.58, 1.62); moved by (-0.03, -0.02, -0.02); force (0.63, 1.41, 1.77); work (0.04)
H15: at (-0.12, 1.34, -1.34); moved by (-0.03, 0.01, 0.00); force (-0.25, -0.71, -0.63); work (0.00)
H16: at (0.11, 3.72, -1.46); moved by (0.00, 0.01, -0.01); force (-0.11, 0.30, -0.54); work (0.00)

Sum of the work: 0.38 eV. Energy above the relaxed shape: 0.39 eV

## CC#Cc1cccc(Cc2cccs2)c1

C1: at (3.29, -3.38, 2.47); moved by (-0.04, -0.06, -0.03); force (3.76, 7.81, -2.36); work (0.27)
C2: at (2.25, -2.27, 2.24); moved by (-0.04, 0.07, 0.03); force (8.96, -8.71, 2.47); work (0.45)
C3: at (1.40, -1.63, 1.86); moved by (-0.04, -0.11, -0.11); force (-6.03, 6.35, -0.78); work (0.19)
C4: at (0.49, -0.56, 1.82); moved by (0.06, -0.02, 0.13); force (-1.99, -5.94, -8.30); work (0.54)
C5: at (0.17, 0.40, 2.59); moved by (-0.06, -0.14, 0.04); force (-0.20, 6.58, 4.45); work (0.37)
C6: at (-0.78, 1.39, 2.26); moved by (-0.03, -0.09, -0.01); force (0.41, 0.38, 1.34); work (0.03)
C7: at (-1.56, 1.31, 1.12); moved by (-0.02, -0.04, -0.01); force (1.26, 1.88, 2.34); work (0.06)
C8: at (-1.30, 0.39, 0.21); moved by (0.05, 0.11, -0.04); force (2.62, -6.48, -0.52); work (0.28)
C9: at (-2.11, 0.14, -1.00); moved by (0.06, -0.02, 0.00); force (5.24, 1.71, -1.81); work (-0.14)
C10: at (-1.57, 0.82, -2.30); moved by (-0.10, 0.04, -0.11); force (4.98, -1.49, 5.22); work (0.57)
C11: at (-0.18, 1.22, -2.29); moved by (0.06, -0.15, -0.04); force (-1.18, 2.01, 1.73); work (0.22)
C12: at (0.14, 1.85, -3.48); moved by (0.05, 0.01, 0.08); force (-1.40, -0.27, -5.55); work (0.26)
C13: at (-0.90, 1.58, -4.55); moved by (0.00, -0.01, -0.09); force (1.37, -3.49, 16.94); work (0.74)
S14: at (-2.24, 0.77, -3.73); moved by (-0.01, -0.02, 0.00); force (-0.52, 0.96, -4.40); work (0.01)
C15: at (-0.32, -0.69, 0.61); moved by (0.05, -0.03, 0.07); force (-2.23, 1.83, -2.09); work (0.16)
H16: at (3.82, -3.72, 1.56); moved by (0.02, -0.05, -0.02); force (-0.79, 0.18, 0.11); work (0.01)
H17: at (2.96, -4.12, 2.99); moved by (0.06, 0.07, -0.01); force (-2.12, -4.45, 3.30); work (0.24)
H18: at (4.19, -2.81, 3.04); moved by (0.09, 0.09, -0.10); force (-2.01, -1.53, -0.88); work (0.12)
H19: at (0.85, 0.69, 3.39); moved by (0.01, 0.06, -0.05); force (-0.37, -0.39, 0.33); work (0.02)
H20: at (-0.84, 2.29, 2.92); moved by (0.07, -0.02, -0.02); force (-0.15, -1.08, -0.65); work (-0.01)
H21: at (-2.18, 2.09, 0.90); moved by (0.12, 0.00, -0.01); force (-1.80, 1.80, -0.39); work (0.11)
H22: at (-2.96, 0.57, -0.96); moved by (0.17, -0.08, -0.10); force (-6.32, 3.00, 1.22); work (0.72)
H23: at (-2.32, -0.83, -1.14); moved by (0.05, 0.06, 0.07); force (-0.17, -3.61, -0.58); work (0.13)
H24: at (0.40, 1.47, -1.32); moved by (-0.01, 0.00, 0.07); force (-1.09, -0.95, -1.70); work (0.05)
H25: at (1.02, 2.42, -3.93); moved by (0.01, 0.09, -0.12); force (-0.94, -0.96, 1.49); work (0.14)
H26: at (-0.90, 1.81, -5.39); moved by (0.02, -0.02, 0.12); force (-0.11, 3.50, -13.01); work (0.82)
H27: at (-0.34, -1.53, -0.21); moved by (-0.13, -0.04, -0.09); force (0.81, 1.37, 2.08); work (0.17)

Sum of the work: 6.51 eV. Energy above the relaxed shape: 6.24 eV

## CC(=O)CN[C@@H](S)C(=O)O

C1: at (1.44, -1.95, -1.83); moved by (-0.04, 0.04, -0.05); force (1.53, -1.59, 4.75); work (0.18)
C2: at (0.34, -1.24, -1.19); moved by (0.02, -0.02, 0.03); force (-2.51, 2.29, -4.19); work (0.11)
O3: at (-0.51, -0.62, -1.94); moved by (-0.02, 0.03, -0.02); force (2.33, -1.87, 2.88); work (0.08)
C4: at (0.26, -1.29, 0.27); moved by (0.10, -0.06, -0.02); force (-5.23, 2.85, -1.32); work (0.33)
N5: at (-0.71, -0.26, 0.80); moved by (0.04, -0.04, 0.02); force (0.71, -0.02, -0.12); work (-0.01)
C6: at (-0.05, 0.95, 1.20); moved by (0.06, -0.05, 0.01); force (-3.69, 2.44, -2.36); work (0.18)
S7: at (1.04, 1.84, -0.05); moved by (0.01, 0.03, -0.03); force (0.83, -0.42, 1.05); work (0.02)
C8: at (-1.21, 2.12, 1.64); moved by (-0.06, 0.10, 0.03); force (4.60, -7.05, -5.14); work (0.57)
O9: at (-1.08, 2.61, 2.63); moved by (0.02, -0.05, 0.01); force (-0.11, 4.46, 7.21); work (0.08)
O10: at (-2.08, 2.21, 0.72); moved by (0.05, 0.08, 0.02); force (-1.68, -0.23, -2.48); work (0.08)
H11: at (1.39, -2.14, -2.81); moved by (0.03, -0.01, 0.04); force (-0.42, -0.41, -3.41); work (0.07)
H12: at (1.67, -2.90, -1.24); moved by (0.07, 0.04, 0.03); force (-0.68, 0.74, -0.88); work (0.02)
H13: at (2.34, -1.43, -1.55); moved by (-0.05, -0.02, 0.05); force (0.55, 0.73, -0.35); work (0.03)
H14: at (-0.19, -2.19, 0.48); moved by (0.02, 0.04, -0.08); force (-0.41, -2.33, 0.78); work (0.08)
H15: at (1.10, -1.09, 0.76); moved by (-0.04, 0.03, 0.00); force (3.99, 0.14, 1.85); work (0.08)
H16: at (-1.43, -0.02, 0.11); moved by (0.01, 0.00, 0.05); force (0.45, -0.37, -0.04); work (0.00)
H17: at (0.50, 0.84, 2.05); moved by (-0.02, 0.02, 0.00); force (1.69, -0.35, 2.14); work (0.02)
H18: at (0.16, 1.89, -1.01); moved by (0.04, -0.02, -0.01); force (-0.78, -0.03, -0.68); work (0.01)
H19: at (-2.79, 2.76, 1.01); moved by (-0.05, -0.04, -0.01); force (-1.15, 1.02, 0.30); work (-0.01)

Sum of the work: 1.92 eV. Energy above the relaxed shape: 1.96 eV

## S=C(CCl)c1ccccc1

S1: at (-1.34, -2.08, 2.08); moved by (0.02, -0.15, -0.01); force (-0.22, -1.06, 0.84); work (-0.07)
C2: at (-1.30, -1.14, 0.80); moved by (0.00, -0.18, 0.02); force (0.59, 4.20, -2.84); work (0.41)
C3: at (-2.65, -0.69, -0.03); moved by (-0.08, 0.06, -0.02); force (2.65, -6.11, 0.50); work (0.29)
Cl4: at (-2.45, -1.52, -1.82); moved by (-0.03, -0.08, -0.16); force (-0.27, 1.37, 2.11); work (0.22)
C5: at (-0.08, -0.29, 0.40); moved by (0.01, -0.04, 0.07); force (3.10, 0.55, -1.62); work (0.05)
C6: at (-0.06, 0.91, -0.58); moved by (0.09, 0.15, 0.06); force (-21.42, -14.51, 8.44); work (1.80)
C7: at (0.89, 1.44, -0.85); moved by (-0.10, 0.00, 0.19); force (22.90, 13.53, -10.16); work (2.11)
C8: at (2.25, 1.01, -0.46); moved by (0.03, -0.11, 0.01); force (-2.44, 6.19, -3.91); work (0.40)
C9: at (2.19, 0.15, 0.49); moved by (-0.11, 0.03, 0.00); force (21.57, 7.07, -0.08); work (1.08)
C10: at (1.35, -0.56, 0.76); moved by (0.19, -0.01, -0.13); force (-22.36, -15.25, 9.70); work (2.68)
H11: at (-2.72, 0.33, -0.07); moved by (0.09, 0.03, 0.05); force (-0.75, 1.98, -0.35); work (0.01)
H12: at (-3.37, -1.38, 0.47); moved by (0.02, -0.11, 0.00); force (-0.27, 1.33, -0.71); work (0.08)
H13: at (-1.08, 0.99, -0.83); moved by (0.01, -0.02, 0.28); force (-0.64, 1.33, -1.15); work (0.18)
H14: at (1.05, 2.34, -1.79); moved by (0.13, 0.13, 0.00); force (-1.17, -2.36, 2.90); work (0.23)
H15: at (3.10, 1.66, -0.78); moved by (-0.01, 0.01, 0.01); force (-0.57, -0.98, 0.41); work (0.00)
H16: at (3.30, -0.09, 0.97); moved by (0.04, 0.04, 0.04); force (-2.48, 0.53, -0.90); work (0.06)
H17: at (1.12, -1.41, 1.82); moved by (-0.10, -0.08, 0.18); force (1.78, 2.18, -3.21); work (0.47)

Sum of the work: 9.98 eV. Energy above the relaxed shape: 9.48 eV

## C=C[C@@H](O/C=C\B(O)O)C(C)(C)C

C1: at (-3.11, 0.62, -0.24); moved by (0.00, 0.00, 0.00); force (-0.09, 0.00, -0.03); work (0.00)
C2: at (-1.90, 0.20, -0.62); moved by (0.00, 0.00, 0.00); force (-0.04, 0.11, 0.26); work (0.00)
C3: at (-0.65, 0.51, 0.15); moved by (0.00, 0.00, 0.00); force (-0.58, 1.24, 2.70); work (0.00)
O4: at (0.02, -0.73, 0.46); moved by (0.00, 0.00, 0.00); force (-0.15, 0.31, 0.05); work (0.00)
C5: at (-0.59, -1.51, 1.40); moved by (0.00, 0.00, 0.00); force (-0.06, -0.04, 0.03); work (0.00)
C6: at (-0.07, -2.69, 1.77); moved by (0.00, 0.00, 0.00); force (0.03, -0.02, -0.03); work (0.00)
B7: at (1.24, -3.29, 1.19); moved by (0.00, 0.00, 0.00); force (0.01, -0.01, 0.01); work (0.00)
O8: at (1.99, -2.66, 0.24); moved by (0.00, 0.00, 0.00); force (-0.01, -0.01, 0.00); work (0.00)
O9: at (1.66, -4.50, 1.66); moved by (0.00, 0.00, 0.00); force (0.01, 0.01, -0.01); work (0.00)
C10: at (0.36, 1.40, -0.59); moved by (0.00, 0.00, 0.00); force (-0.07, 0.11, 0.24); work (0.00)
C11: at (0.79, 0.78, -1.92); moved by (0.00, 0.00, 0.00); force (-0.01, -0.07, 0.02); work (0.00)
C12: at (1.58, 1.61, 0.30); moved by (0.00, 0.00, 0.00); force (0.00, 0.01, 0.03); work (0.00)
C13: at (-0.30, 2.76, -0.85); moved by (0.00, 0.00, 0.00); force (-0.01, 0.01, 0.01); work (0.00)
H14: at (-3.24, 1.22, 0.65); moved by (0.00, 0.00, 0.00); force (0.03, -0.02, 0.00); work (0.00)
H15: at (-3.99, 0.38, -0.81); moved by (0.00, 0.00, 0.00); force (0.02, 0.00, -0.01); work (0.00)
H16: at (-1.79, -0.41, -1.50); moved by (0.00, 0.00, 0.00); force (0.04, 0.00, 0.01); work (0.00)
H17: at (-0.97, 1.10, 1.28); moved by (-0.06, 0.10, 0.19); force (0.85, -1.64, -3.19); work (0.41)
H18: at (-1.51, -1.10, 1.80); moved by (0.00, 0.00, 0.00); force (0.02, 0.01, -0.01); work (0.00)
H19: at (-0.63, -3.22, 2.52); moved by (0.00, 0.00, 0.00); force (0.00, 0.00, 0.01); work (0.00)
H20: at (1.58, -1.82, 0.00); moved by (0.00, 0.00, 0.00); force (0.01, -0.01, 0.01); work (0.00)
H21: at (2.48, -4.77, 1.23); moved by (0.00, 0.00, 0.00); force (-0.02, 0.01, 0.01); work (0.00)
H22: at (-0.05, 0.70, -2.61); moved by (0.00, 0.00, 0.00); force (-0.01, 0.00, -0.02); work (0.00)
H23: at (1.22, -0.21, -1.78); moved by (0.00, 0.00, 0.00); force (-0.01, 0.01, 0.00); work (0.00)
H24: at (1.54, 1.41, -2.39); moved by (0.00, 0.00, 0.00); force (0.00, 0.01, 0.01); work (0.00)
H25: at (2.27, 2.30, -0.18); moved by (0.00, 0.00, 0.00); force (0.01, 0.00, -0.02); work (0.00)
H26: at (1.29, 2.04, 1.27); moved by (0.00, 0.00, 0.00); force (0.00, -0.02, -0.03); work (0.00)
H27: at (2.10, 0.67, 0.49); moved by (0.00, 0.00, 0.00); force (0.00, 0.01, 0.00); work (0.00)
H28: at (-0.63, 3.22, 0.08); moved by (0.00, 0.00, 0.00); force (0.01, -0.02, -0.01); work (0.00)
H29: at (-1.17, 2.66, -1.50); moved by (0.00, 0.00, 0.00); force (0.00, 0.00, 0.00); work (0.00)
H30: at (0.41, 3.43, -1.32); moved by (0.00, 0.00, 0.00); force (0.02, 0.01, -0.02); work (0.00)

Sum of the work: 0.41 eV. Energy above the relaxed shape: 0.50 eV